Molecules relaxed and distorted, computed positions (Å). Atoms in the order of the SMILES, hydrogens last

COC(=O)C/C(=N\O)c1ccncc1

Relaxed:
| atom | x (Å) | y (Å) | z (Å) |
| --- | --- | --- | --- |
| C1 | -1.344 | 1.840 | -2.293 |
| O2 | -0.181 | 1.315 | -1.639 |
| C3 | 0.125 | 0.056 | -1.973 |
| O4 | -0.494 | -0.598 | -2.772 |
| C5 | 1.354 | -0.419 | -1.237 |
| C6 | 1.333 | -0.077 | 0.226 |
| N7 | 2.255 | 0.580 | 0.828 |
| O8 | 3.283 | 0.971 | -0.027 |
| C9 | 0.202 | -0.524 | 1.066 |
| C10 | -0.004 | -0.009 | 2.348 |
| C11 | -1.082 | -0.465 | 3.088 |
| N12 | -1.960 | -1.377 | 2.654 |
| C13 | -1.757 | -1.861 | 1.430 |
| C14 | -0.706 | -1.473 | 0.604 |
| H15 | -2.218 | 1.253 | -2.025 |
| H16 | -1.441 | 2.858 | -1.938 |
| H17 | -1.213 | 1.815 | -3.371 |
| H18 | 2.223 | 0.042 | -1.700 |
| H19 | 1.424 | -1.496 | -1.380 |
| H20 | 3.879 | 1.429 | 0.569 |
| H21 | 0.667 | 0.735 | 2.750 |
| H22 | -1.257 | -0.076 | 4.083 |
| H23 | -2.470 | -2.597 | 1.084 |
| H24 | -0.617 | -1.919 | -0.377 |

0.434 eV higher:
| atom | x (Å) | y (Å) | z (Å) |
| --- | --- | --- | --- |
| C1 | -1.360 | 1.849 | -2.258 |
| O2 | -0.186 | 1.290 | -1.606 |
| C3 | 0.106 | 0.048 | -1.970 |
| O4 | -0.490 | -0.637 | -2.769 |
| C5 | 1.381 | -0.433 | -1.204 |
| C6 | 1.313 | -0.062 | 0.222 |
| N7 | 2.294 | 0.578 | 0.819 |
| O8 | 3.284 | 0.947 | -0.049 |
| C9 | 0.235 | -0.503 | 1.093 |
| C10 | 0.007 | -0.019 | 2.384 |
| C11 | -1.066 | -0.466 | 3.110 |
| N12 | -1.919 | -1.355 | 2.662 |
| C13 | -1.749 | -1.914 | 1.425 |
| C14 | -0.692 | -1.471 | 0.635 |
| H15 | -2.203 | 1.256 | -2.033 |
| H16 | -1.413 | 2.846 | -1.927 |
| H17 | -1.280 | 1.855 | -3.363 |
| H18 | 2.261 | 0.031 | -1.680 |
| H19 | 1.405 | -1.479 | -1.410 |
| H20 | 3.866 | 1.411 | 0.589 |
| H21 | 0.626 | 0.747 | 2.743 |
| H22 | -1.257 | -0.080 | 4.091 |
| H23 | -2.473 | -2.603 | 1.060 |
| H24 | -0.617 | -1.913 | -0.364 |

C=Cc1ccc(C(=O)O)s1

5.175 eV higher:
| atom | x (Å) | y (Å) | z (Å) |
| --- | --- | --- | --- |
| C1 | -0.476 | -3.286 | 0.973 |
| C2 | 0.623 | -2.405 | 0.436 |
| C3 | 0.477 | -0.897 | 0.100 |
| C4 | 1.283 | -0.063 | -0.285 |
| C5 | 1.058 | 1.279 | -0.659 |
| C6 | -0.372 | 1.252 | -0.146 |
| C7 | -1.345 | 2.592 | -0.421 |
| O8 | -2.460 | 2.461 | -0.110 |
| O9 | -0.520 | 3.602 | -0.967 |
| S10 | -1.084 | -0.220 | 0.392 |
| H11 | -1.338 | -2.780 | 1.235 |
| H12 | -0.121 | -4.196 | 1.479 |
| H13 | 1.680 | -2.806 | 0.397 |
| H14 | 2.431 | -0.454 | -0.531 |
| H15 | 1.496 | 1.961 | -1.069 |
| H16 | -1.286 | 4.177 | -1.053 |

Relaxed:
| atom | x (Å) | y (Å) | z (Å) |
| --- | --- | --- | --- |
| C1 | -0.330 | -3.175 | 1.077 |
| C2 | 0.612 | -2.372 | 0.571 |
| C3 | 0.425 | -0.982 | 0.188 |
| C4 | 1.391 | -0.150 | -0.334 |
| C5 | 0.911 | 1.149 | -0.606 |
| C6 | -0.416 | 1.284 | -0.287 |
| C7 | -1.274 | 2.461 | -0.417 |
| O8 | -2.440 | 2.502 | -0.112 |
| O9 | -0.611 | 3.521 | -0.927 |
| S10 | -1.081 | -0.168 | 0.345 |
| H11 | -1.342 | -2.833 | 1.242 |
| H12 | -0.103 | -4.198 | 1.336 |
| H13 | 1.615 | -2.752 | 0.419 |
| H14 | 2.405 | -0.476 | -0.508 |
| H15 | 1.497 | 1.956 | -1.015 |
| H16 | -1.259 | 4.236 | -0.974 |

CC(=O)N/C=N\C(=O)CC#N

0.399 eV higher:
| atom | x (Å) | y (Å) | z (Å) |
| --- | --- | --- | --- |
| C1 | 3.068 | 0.798 | -1.180 |
| C2 | 2.148 | 1.451 | -0.256 |
| O3 | 2.258 | 2.530 | 0.258 |
| N4 | 0.943 | 0.704 | -0.067 |
| C5 | -0.066 | 1.098 | 0.720 |
| N6 | -1.187 | 0.574 | 1.000 |
| C7 | -1.463 | -0.693 | 0.388 |
| O8 | -0.729 | -1.322 | -0.373 |
| C9 | -2.832 | -1.180 | 0.805 |
| C10 | -3.131 | -2.488 | 0.222 |
| N11 | -3.428 | -3.507 | -0.271 |
| H12 | 3.373 | -0.193 | -0.789 |
| H13 | 3.984 | 1.429 | -1.310 |
| H14 | 2.620 | 0.580 | -2.189 |
| H15 | 0.761 | -0.186 | -0.503 |
| H16 | 0.150 | 2.142 | 1.202 |
| H17 | -2.813 | -1.296 | 1.881 |
| H18 | -3.557 | -0.466 | 0.579 |

Relaxed:
| atom | x (Å) | y (Å) | z (Å) |
| --- | --- | --- | --- |
| C1 | 3.080 | 0.788 | -1.196 |
| C2 | 2.099 | 1.451 | -0.275 |
| O3 | 2.265 | 2.520 | 0.254 |
| N4 | 0.928 | 0.702 | -0.072 |
| C5 | -0.072 | 1.143 | 0.728 |
| N6 | -1.196 | 0.553 | 0.982 |
| C7 | -1.450 | -0.682 | 0.389 |
| O8 | -0.721 | -1.305 | -0.361 |
| C9 | -2.814 | -1.204 | 0.800 |
| C10 | -3.146 | -2.489 | 0.198 |
| N11 | -3.429 | -3.506 | -0.271 |
| H12 | 3.368 | -0.185 | -0.797 |
| H13 | 3.954 | 1.421 | -1.296 |
| H14 | 2.624 | 0.626 | -2.172 |
| H15 | 0.781 | -0.195 | -0.520 |
| H16 | 0.127 | 2.103 | 1.188 |
| H17 | -2.835 | -1.283 | 1.887 |
| H18 | -3.562 | -0.458 | 0.531 |

O=C/C=C/OCc1ccc(Cl)cc1

4.240 eV higher:
| atom | x (Å) | y (Å) | z (Å) |
| --- | --- | --- | --- |
| O1 | 2.836 | 4.225 | -2.448 |
| C2 | 2.783 | 3.455 | -1.537 |
| C3 | 1.771 | 2.477 | -1.287 |
| C4 | 1.916 | 1.658 | -0.220 |
| O5 | 1.165 | 0.613 | 0.243 |
| C6 | 0.000 | 0.388 | -0.517 |
| C7 | -0.745 | -0.900 | 0.104 |
| C8 | -0.529 | -2.083 | -0.237 |
| C9 | -1.147 | -3.061 | 0.471 |
| C10 | -2.194 | -2.818 | 1.426 |
| Cl11 | -3.007 | -4.105 | 2.196 |
| C12 | -2.490 | -1.425 | 1.897 |
| C13 | -1.724 | -0.576 | 1.090 |
| H14 | 3.634 | 3.449 | -0.676 |
| H15 | 1.055 | 2.378 | -2.020 |
| H16 | 2.791 | 1.660 | 0.533 |
| H17 | -0.638 | 1.408 | -0.646 |
| H18 | 0.339 | 0.088 | -1.580 |
| H19 | 0.189 | -2.293 | -1.077 |
| H20 | -0.997 | -4.139 | 0.243 |
| H21 | -3.058 | -1.202 | 2.454 |
| H22 | -1.965 | 0.498 | 1.337 |

Relaxed:
| atom | x (Å) | y (Å) | z (Å) |
| --- | --- | --- | --- |
| O1 | 2.811 | 4.153 | -2.476 |
| C2 | 2.819 | 3.414 | -1.514 |
| C3 | 1.804 | 2.405 | -1.244 |
| C4 | 1.942 | 1.645 | -0.143 |
| O5 | 1.145 | 0.668 | 0.294 |
| C6 | -0.015 | 0.396 | -0.507 |
| C7 | -0.772 | -0.717 | 0.141 |
| C8 | -0.499 | -2.042 | -0.189 |
| C9 | -1.177 | -3.084 | 0.430 |
| C10 | -2.137 | -2.786 | 1.388 |
| Cl11 | -2.992 | -4.075 | 2.161 |
| C12 | -2.428 | -1.473 | 1.734 |
| C13 | -1.739 | -0.443 | 1.104 |
| H14 | 3.631 | 3.475 | -0.766 |
| H15 | 0.988 | 2.312 | -1.944 |
| H16 | 2.786 | 1.785 | 0.522 |
| H17 | -0.618 | 1.304 | -0.567 |
| H18 | 0.310 | 0.122 | -1.512 |
| H19 | 0.251 | -2.264 | -0.937 |
| H20 | -0.971 | -4.113 | 0.177 |
| H21 | -3.179 | -1.266 | 2.481 |
| H22 | -1.959 | 0.583 | 1.368 |